Enthalpies of isomers (computed, gas phase, 298.15 K)

C8H8ClF3N4O (±0.012 eV):

| isomer | relative enthalpy (eV) |
| --- | --- |
| CN([C@H](O)Cl)[C@@H]1c2ncnnc2[C@H]1C(F)(F)F | 0.000 |
| CN([C@H]1c2ncnnc2[C@@H]1C(F)(F)F)[C@H](O)Cl | 0.007 |
| CN([C@H]1c2ncnnc2[C@H]1C(F)(F)F)[C@H](O)Cl | 0.102 |
| CN([C@H](O)Cl)[C@@H]1c2ncnnc2[C@@H]1C(F)(F)F | 0.138 |

C9H12OS2 (±0.02 eV):

| isomer | relative enthalpy (eV) |
| --- | --- |
| OCCSSCc1ccccc1 | 0.000 |
| OCSSCCc1ccccc1 | 0.064 |
| COc1ccc(CSSC)cc1 | 0.324 |
| CSCOc1cccc(SC)c1 | 0.643 |
| COc1ccc(SC)cc1SC | 0.718 |
| C=CCCSSCc1ccco1 | 1.200 |

C10H15N5O3S (±0.04 eV):

| isomer | relative enthalpy (eV) |
| --- | --- |
| NC(=O)[C@H]1CS[C@@H](OC(=O)c2cn[nH]n2)C[C@@H](N)C1 | 0.000 |
| C=C[C@]12CCO[C@H]1SCN[C@H]2OCOc1nnn[nH]1 | 2.927 |
| C[C@H]1CCSC[C@]1(C/C(=N/O)c1c[nH]nn1)[N+](=O)[O-] | 4.562 |

C10H17NO3 (±0.01 eV):

| isomer | relative enthalpy (eV) |
| --- | --- |
| CC(=O)NCOC(=O)/C=C/C(C)(C)C | 0.000 |
| CC(=O)NCOC(=O)/C=C\C(C)(C)C | 0.241 |

C12H16S2 (±0.01 eV):

| isomer | relative enthalpy (eV) |
| --- | --- |
| C=C[C@H](S/C=C\C(C)C)c1cccs1 | 0.000 |
| C=C[C@H](S/C=C/C(C)C)c1cccs1 | 0.013 |

C11H16S (±0.01 eV):

| isomer | relative enthalpy (eV) |
| --- | --- |
| C#C[C@H]1C[C@@H]2CCCCC[C@H]2S1 | 0.000 |
| C#C[C@H]1C[C@H]2CCCCC[C@@H]2S1 | 0.023 |
| C#C[C@H]1C[C@@H]2CCCCC[C@@H]2S1 | 0.032 |
| C#C[C@H]1C[C@H]2CCCCC[C@H]2S1 | 0.049 |

C7H10F3NO2 (±0.01 eV):

| isomer | relative enthalpy (eV) |
| --- | --- |
| C=C(CN)CO/C=C/OC(F)(F)F | 0.000 |
| C=C(CN)CO/C=C\OC(F)(F)F | 0.021 |

C6H13NO (±0.008 eV):

| isomer | relative enthalpy (eV) |
| --- | --- |
| CO[N@]1C[C@H]1C(C)C | 0.000 |
| CO[N@]1C[C@@H]1C(C)C | 0.095 |